# Reaction thermochemistry, computed (isolated molecules, 298.15 K, ±0.5 kcal/mol)

reaction,type,reaction enthalpy (kcal/mol)
O=[N+]([O-])BCCO + methane (C) = CCB[N+](=O)[O-] + methanol (CO),exchange of groups with methane,5.4
OBCC1CO1 + chlorine (ClCl) = OBCC1(Cl)CO1 + hydrogen chloride (Cl),chlorination of a saturated carbon,-33.9
OCBC1CCC1 + chlorine (ClCl) = OCBC1(Cl)CCC1 + hydrogen chloride (Cl),chlorination of a saturated carbon,-33.6